**Computed enthalpies of isomers (gas phase, 298.15 K)**

C6H5F3O2 (±0.2 kcal/mol):

| isomer | relative enthalpy (kcal/mol) |
| --- | --- |
| C#C/C=C(\O)COC(F)(F)F | 0.0 |
| C#C/C=C(/O)COC(F)(F)F | 2.6 |

C9H15NO3 (±0.6 kcal/mol):

| isomer | relative enthalpy (kcal/mol) |
| --- | --- |
| CC(=O)OC/C=C/C(=O)CN(C)C | 0.0 |
| C=C[C@H](O/C=C/C(=O)OC)N(C)C | 17.5 |
| C=C[C@H](O/C=C/[N+](=O)[O-])C(C)(C)C | 70.0 |

C10H20N2OS (±0.2 kcal/mol):

| isomer | relative enthalpy (kcal/mol) |
| --- | --- |
| C1CNCS[C@H]2COCNCC[C@H]2C1 | 0.0 |
| C1CNCS[C@H]2COCNCC[C@@H]2C1 | 0.9 |

C6H9NO4 (±0.2 kcal/mol):

| isomer | relative enthalpy (kcal/mol) |
| --- | --- |
| CC(=O)CC/C(=N\O)C(=O)O | 0.0 |
| CC(=O)CC/C(=N/O)C(=O)O | 3.2 |

C13H16N4O2S (±0.9 kcal/mol):

| isomer | relative enthalpy (kcal/mol) |
| --- | --- |
| C#C[C@H]1CC[C@H]2CC[C@H]2[C@H]1NS(=O)(=O)c1nccnn1 | 73.9 |
| NCn1ccc(C(=O)[C@H]2Cc3nscc3N2CCO)c1 | 0.0 |
| CC(C)c1ncccc1Cc1ncc(S(C)(=O)=O)nn1 | 13.6 |
| CC(C)(C)c1cnnc2c(NO)c(C(N)=O)c(S)cc12 | 16.0 |
| CC(C)(C)c1cc(NS(=O)(=O)c2cccnn2)ccn1 | 7.9 |
| CS(=O)(=O)c1cc2c(/C=N/[C@H]3CCNC3)cncc2[nH]1 | 1.6 |
| c1ccc(OC[C@]2(Oc3nncs3)CCCNC2)nc1 | 7.5 |
| NNc1c([C@H](O)[C@H]2C[C@@H]3C[C@@H]3C2)nnc2cc(S)oc12 | 49.0 |

C3H4N4O3 (±0.5 kcal/mol):

| isomer | relative enthalpy (kcal/mol) |
| --- | --- |
| CO/C(=N/O)c1nnon1 | 81.4 |
| O=C(OCO)c1nn[nH]n1 | 0.0 |
| O=[N+]([O-])CCc1nnon1 | 90.9 |
| O=[N+]([O-])COc1cn[nH]n1 | 64.6 |
| COC(=O)n1nnnc1O | 0.5 |

C13H16N2O (±0.3 kcal/mol):

| isomer | relative enthalpy (kcal/mol) |
| --- | --- |
| C(=N\c1ccccc1)/[C@H]1C[C@H]2NCC[C@H]2O1 | 0.0 |
| C(=N/c1ccccc1)/[C@H]1C[C@H]2NCC[C@H]2O1 | 2.1 |

C6H6O6 (±0.5 kcal/mol):

| isomer | relative enthalpy (kcal/mol) |
| --- | --- |
| O=CCC(=O)OC(=O)CC(=O)O | 17.8 |
| O=C(O)[C@H]1C[C@H](C(=O)O)OC1=O | 0.0 |
| O=C(O)C(=O)/C=C/[C@H](O)C(=O)O | 26.5 |